Bond strengths, computed (isolated molecules, 298.15 K, ±1.8 kJ/mol)

CC(O)Oc1ccccc1

bond  radicals formed           bond dissociation enthalpy (kJ/mol)
C-C   [CH3] + O[CH]Oc1ccccc1    378.2
C-O   C[CH]Oc1ccccc1 + [OH]     414.9
C-O   C[CH]O + [O]c1ccccc1      297.8
C-O   CC([O])O + [c]1ccccc1     421.8
C-H   [CH2]C(O)Oc1ccccc1 + [H]  432.7
C-H   C[C](O)Oc1ccccc1 + [H]    401.9
O-H   CC([O])Oc1ccccc1 + [H]    446.6
C-H   CC(O)Oc1[c]cccc1 + [H]    469.5
C-H   CC(O)Oc1c[c]ccc1 + [H]    470.2
C-H   CC(O)Oc1cc[c]cc1 + [H]    475.0

CC(O)P(C)C

bond  radicals formed       bond dissociation enthalpy (kJ/mol)
C-C   [CH3] + CP(C)[CH]O    345.2
C-O   C[CH]P(C)C + [OH]     374.2
C-P   C[CH]O + C[P]C        279.8
C-P   C[P]C(C)O + [CH3]     313.3
C-H   [CH2]C(O)P(C)C + [H]  420.8
C-H   C[C](O)P(C)C + [H]    375.7
O-H   CC([O])P(C)C + [H]    401.8
C-H   [CH2]P(C)C(C)O + [H]  408.4

CC(O)S

bond  radicals formed   bond dissociation enthalpy (kJ/mol)
C-C   [CH3] + O[CH]S    355.7
C-O   C[CH]S + [OH]     382.0
C-S   C[CH]O + [SH]     304.1
C-H   [CH2]C(O)S + [H]  425.0
C-H   C[C](O)S + [H]    385.2
O-H   CC([O])S + [H]    436.9
S-H   CC(O)[S] + [H]    368.7